# Calculated conformers of CN(C)CC(=O)[C@H](O)P(C)C (gas phase, atoms numbered as in the SMILES, hydrogens last, from a machine-learned potential, ±0.004 eV)

conformer	shape	energy above the lowest (eV)
1	C1-N2-C4-C5 -164°; N2-C4-C5-O6 -143°; C4-C5-C7-O8 -172°; C5-C7-O8-H21 -10°; C5-C7-P9-C10 173°; hydrogen bond O8-H···O6 1.99 Å	0.000
2	C1-N2-C4-C5 73°; N2-C4-C5-O6 -134°; C4-C5-C7-O8 12°; C5-C7-O8-H21 -48°; C5-C7-P9-C10 -71°; hydrogen bond O8-H···N2 1.93 Å	0.067
3	C1-N2-C4-C5 66°; N2-C4-C5-O6 -1°; C4-C5-C7-O8 -171°; C5-C7-O8-H21 -7°; C5-C7-P9-C10 70°; hydrogen bond O8-H···O6 1.96 Å	0.082
4	C1-N2-C4-C5 -72°; N2-C4-C5-O6 5°; C4-C5-C7-O8 -169°; C5-C7-O8-H21 -9°; C5-C7-P9-C10 170°; hydrogen bond O8-H···O6 1.97 Å	0.083
5	C1-N2-C4-C5 -165°; N2-C4-C5-O6 -8°; C4-C5-C7-O8 -175°; C5-C7-O8-H21 -3°; C5-C7-P9-C10 67°; hydrogen bond O8-H···O6 1.95 Å	0.092